Bond strengths of N#CC=CCN, computed (isolated molecules, 298.15 K, from a machine-learned potential, ±1.8 kJ/mol)

bond: radicals formed, bond dissociation enthalpy (kJ/mol)
C-N: [CH2]C=CC#N + [NH2] (amino radical), 288.6
C-H: N#CC=C[CH]N + [H] (hydrogen atom), 297.3
C-C: [CH]=CC#N + [CH2]N, 407.9
N-H: N#CC=CC[NH] + [H] (hydrogen atom), 419.8
C-H: N#C[C]=CCN + [H] (hydrogen atom), 449.0
C-H: N#CC=[C]CN + [H] (hydrogen atom), 458.6
C-C: [C]#N + [CH]=CCN, 558.2